## Calculated electron affinities of radicals (isolated molecules, 298.15 K, ±3 kJ/mol)

radical	anion	electron affinity (kJ/mol)
[CH2]C(=O)Cc1cncnc1OC(F)(F)F	[CH2-]C(=O)Cc1cncnc1OC(F)(F)F	237
CC(=O)[CH]Sc1cnno1	CC(=O)[CH-]Sc1cnno1	240
[CH2]C(=O)CSc1cnno1	[CH2-]C(=O)CSc1cnno1	254
CC(=O)[CH][Si](C)(C)CC(=O)c1nc(Cc2nnon2)co1	CC(=O)[CH-][Si](C)(C)CC(=O)c1nc(Cc2nnon2)co1	262
CC(=O)[CH]c1cncnc1OC(F)(F)F	CC(=O)[CH-]c1cncnc1OC(F)(F)F	265
CC(=O)C[Si](C)(C)[CH]C(=O)c1nc(Cc2nnon2)co1	CC(=O)C[Si](C)(C)[CH-]C(=O)c1nc(Cc2nnon2)co1	282